Conformers, calculated (gas phase, atoms numbered as in the SMILES, hydrogens last, ±0.1 kcal/mol)

**C=C(C)/C(C)=C\c1ccc(N)cc1**

conformer  shape                                                     relative energy (kcal/mol)
1          C1-C2-C4-C5 -60°; C4-C6-C7-C8 -28°; C9-C10-N11-H25 -156°  0.00
2          C1-C2-C4-C5 -58°; C4-C6-C7-C8 152°; C9-C10-N11-H25 -27°   0.06
3          C1-C2-C4-C5 119°; C4-C6-C7-C8 -35°; C9-C10-N11-H25 157°   0.65
4          C1-C2-C4-C5 1°; C4-C6-C7-C8 -91°; C9-C10-N11-H25 156°     1.92

**C=C(C)/C(C)=C\c1ccncc1**

conformer  shape                               relative energy (kcal/mol)
1          C1-C2-C4-C5 -65°; C4-C6-C7-C8 155°  0.00
2          C1-C2-C4-C5 -121°; C4-C6-C7-C8 39°  0.32

**C=C(C)[C@@H]1CO1**

conformer  shape             relative energy (kcal/mol)
1          C1-C2-C4-C5 72°   0.00
2          C1-C2-C4-C5 -43°  1.26

**C=C(C)/C=C(/C)C#CC**

conformer  shape             relative energy (kcal/mol)
1          C1-C2-C4-C5 180°  0.00
2          C1-C2-C4-C5 -33°  1.73

**C=C(C)/C=C(\C)C(=O)O**

conformer  shape                                                   relative energy (kcal/mol)
1          C1-C2-C4-C5 44°; C4-C5-C7-O8 -178°; C5-C7-O9-H19 -180°  0.00
2          C1-C2-C4-C5 -45°; C4-C5-C7-O8 0°; C5-C7-O9-H19 180°     0.44
3          C1-C2-C4-C5 -44°; C4-C5-C7-O8 149°; C5-C7-O9-H19 -8°    5.48
4          C1-C2-C4-C5 -172°; C4-C5-C7-O8 -149°; C5-C7-O9-H19 9°   6.08

**C=C(C)/C=C(\C)OC(C)=O**

conformer  shape                                                   relative energy (kcal/mol)
1          C1-C2-C4-C5 46°; C4-C5-O7-C8 112°; C5-O7-C8-C9 177°     0.00
2          C1-C2-C4-C5 -46°; C4-C5-O7-C8 -115°; C5-O7-C8-C9 -179°  0.00
3          C1-C2-C4-C5 -48°; C4-C5-O7-C8 107°; C5-O7-C8-C9 176°    0.15
4          C1-C2-C4-C5 -180°; C4-C5-O7-C8 108°; C5-O7-C8-C9 178°   0.23
5          C1-C2-C4-C5 49°; C4-C5-O7-C8 -12°; C5-O7-C8-C9 179°     2.27